Reaction enthalpies from bond strengths, computed (gas phase, 298.15 K, bond dissociation enthalpies in kcal/mol, machine-learned potential, ±0.5 kcal/mol)

O=[N+]([O-])c1ccc(C2C=CC2)cc1 + CCl -> C + O=[N+]([O-])c1ccc(C2(Cl)C=CC2)cc1: ΔH -5.6 kcal/mol
  broken: H-C in O=[N+]([O-])c1ccc(C2C=CC2)cc1 80.2, C-Cl in CCl 83.6
  formed: H-C in C 104.7, C-Cl in O=[N+]([O-])c1ccc(C2(Cl)C=CC2)cc1 64.7

OCCC1C=C(Br)C1 + [H][H] -> BrC1=CCC1 + CCO: ΔH -7.6 kcal/mol
  broken: C-C in OCCC1C=C(Br)C1 81.8, H-H in [H][H] 104.1
  formed: C-H in BrC1=CCC1 91.6, C-H in CCO 101.9